Bond dissociation enthalpies of N#Cc1nn[nH]n1 (calculated, gas phase, 298.15 K, ±1.8 kJ/mol):

bond	radicals formed	bond dissociation enthalpy (kJ/mol)
C-C	[C]#N + [c]1nn[nH]n1	567
N-H	N#CC1=N[N]N=N1 + [H]	475